**Reaction thermochemistry, calculated (isolated molecules, 298.15 K, from a machine-learned potential, ±0.03 eV)**

reaction: type, ΔH (eV), ΔG (eV)
- SC1C=CC=CC=C1 + Br (hydrogen bromide) → SC1C=CCC(Br)C=C1: addition of hydrogen bromide to the C=C bond, -0.277, 0.189
- SC1C=CC=CC=C1 + BrBr (bromine) → SC1C=CC=CC(Br)C1Br: addition of bromine to the C=C bond, -0.907, -0.422
- CCCCCCC(N)=O + ClCl (chlorine) → NC(=O)CCCCCCCl + Cl (hydrogen chloride): chlorination of a saturated carbon, -1.313, -1.275
- CCCCCCC(N)=O + ClCl (chlorine) → CCCC(Cl)CCC(N)=O + Cl (hydrogen chloride): chlorination of a saturated carbon, -1.459, -1.436
- CC(C)(C)c1ccc(-c2ccccc2)nn1 + ClCl (chlorine) → CC(C)(C)c1cc(Cl)c(-c2ccccc2)nn1 + Cl (hydrogen chloride): chlorination of the aromatic ring, -1.153, -1.123
- CC(C)(C)c1ccc(-c2ccccc2)nn1 + O[N+](=O)[O-] (nitric acid) → CC(C)(C)c1ccc(-c2cccc([N+](=O)[O-])c2)nn1 + O (water): nitration of the aromatic ring with nitric acid, -1.315, -1.250
- C=CC(NC(=O)c1ccccc1)N(C)C + C (methane) → C=CC (propene) + CN(C)CNC(=O)c1ccccc1: exchange of groups with methane, 0.203, 0.095
- C=CC(NC(=O)c1ccccc1)N(C)C + C=CC=C (1,3-butadiene) → CN(C)C(NC(=O)c1ccccc1)C1CC=CCC1: Diels-Alder reaction with 1,3-butadiene, -1.737, -1.080
- C#CCCC(=O)C=C(O)COC + O (water) → C#CCCC(O)(O)C=C(O)COC: hydration of the carbonyl group, 0.196, 0.701
- C#CCCC(=O)C=C(O)COC + ClCl (chlorine) → C#CCCC(=O)C=C(O)C(Cl)OC + Cl (hydrogen chloride): chlorination of a saturated carbon, -1.329, -1.286
- FC(F)(F)c1ccc(Cc2ccccc2)s1 + ClCl (chlorine) → FC(F)(F)c1ccc(C(Cl)c2ccccc2)s1 + Cl (hydrogen chloride): chlorination of a saturated carbon, -1.168, -1.132
- FC(F)(F)c1ccc(Cc2ccccc2)s1 + ClCl (chlorine) → FC(F)(F)c1ccc(Cc2ccccc2Cl)s1 + Cl (hydrogen chloride): chlorination of the aromatic ring, -1.287, -1.241
- C=Cc1cccc(SC)n1 + Cl (hydrogen chloride) → CSc1cccc(C(C)Cl)n1: addition of hydrogen chloride to the C=C bond, -0.598, -0.133
- C=Cc1cccc(SC)n1 + O[N+](=O)[O-] (nitric acid) → C=Cc1nc(SC)ccc1[N+](=O)[O-] + O (water): nitration of the aromatic ring with nitric acid, -1.106, -1.045
- COS(=O)(=O)OCCCO + ClCl (chlorine) → COS(=O)(=O)OCC(Cl)CO + Cl (hydrogen chloride): chlorination of a saturated carbon, -1.264, -1.233
- COS(=O)(=O)OCCCO + C (methane) → CCO (ethanol) + CCOS(=O)(=O)OC: exchange of groups with methane, 0.181, 0.052
- COOCOc1ccccc1 + O[N+](=O)[O-] (nitric acid) → COOCOc1ccc([N+](=O)[O-])cc1 + O (water): nitration of the aromatic ring with nitric acid, -1.349, -1.286
- COOCOc1ccccc1 + ClCl (chlorine) → COOCOc1ccc(Cl)cc1 + Cl (hydrogen chloride): chlorination of the aromatic ring, -1.255, -1.231
- C#CCNC(=O)c1cccc(-c2ccccc2)c1 + O[N+](=O)[O-] (nitric acid) → C#CCNC(=O)c1cccc(-c2cccc([N+](=O)[O-])c2)c1 + O (water): nitration of the aromatic ring with nitric acid, -1.312, -1.236
- C#CCNC(=O)c1cccc(-c2ccccc2)c1 + O (water) → C#CCN (aminomethylacetylene) + O=C(O)c1cccc(-c2ccccc2)c1: hydrolysis of the C(=O)-N bond, 0.175, 0.115
- CC(C)(C)C1(F)NC1F + ClCl (chlorine) → CC(C)(C)C1(F)NC1(F)Cl + Cl (hydrogen chloride): chlorination of a saturated carbon, -1.169, -1.140
- CC(C)(C)C1(F)NC1F + ClCl (chlorine) → CC(C)(CCl)C1(F)NC1F + Cl (hydrogen chloride): chlorination of a saturated carbon, -1.179, -1.155
- NC(C=O)C(=O)OCC=O + NO (hydroxylamine) → NC(C=NO)C(=O)OCC=O + O (water): oxime formation, -0.440, -0.378
- NC(C=O)C(=O)OCC=O + O (water) → NC(C(=O)OCC=O)C(O)O: hydration of the carbonyl group, -0.439, 0.031